## Enthalpies of isomers, computed (isolated molecules, 298.15 K)

### C12H14O2 (±0.2 kcal/mol)

{"isomer": "O=C(O)[C@H]1CCC[C@@H]1c1ccccc1", "relative_enthalpy_kcal_per_mol": 0.0}
{"isomer": "O=C(O)[C@H]1CCC[C@H]1c1ccccc1", "relative_enthalpy_kcal_per_mol": 0.7}

### C7H13NO2 (±0.5 kcal/mol)

{"isomer": "C[C@H]1CCCC[C@@H]1[N+](=O)[O-]", "relative_enthalpy_kcal_per_mol": 58.1}
{"isomer": "C=NOC(=O)CC(C)(C)C", "relative_enthalpy_kcal_per_mol": 41.8}
{"isomer": "CO/C(C)=N/CCC(C)=O", "relative_enthalpy_kcal_per_mol": 20.7}
{"isomer": "CC(C)N1C[C@H](O)CC1=O", "relative_enthalpy_kcal_per_mol": 0.0}

### C5H6N8O3S (±0.7 kcal/mol)

{"isomer": "NN(c1nnno1)[C@H](O)NC(=O)c1csnn1", "relative_enthalpy_kcal_per_mol": 67.4}
{"isomer": "NS(=O)(=O)c1nnc(C(=O)Nc2ncn[nH]2)[nH]1", "relative_enthalpy_kcal_per_mol": 0.0}

### C13H19N3 (±0.3 kcal/mol)

{"isomer": "c1ccc(CC[C@]23CNC[C@@H]2NCN3)cc1", "relative_enthalpy_kcal_per_mol": 17.9}
{"isomer": "c1ccc(CC[C@]23CNC[C@H]2NCN3)cc1", "relative_enthalpy_kcal_per_mol": 0.0}

### C10H14N4O4 (±0.8 kcal/mol)

{"isomer": "CO[C@H]1CC[C@H](Oc2ncc(NC(C)=O)nn2)O1", "relative_enthalpy_kcal_per_mol": 12.5}
{"isomer": "O=C(N[C@]1(O)CNc2nnoc21)[C@@H]1CCCCO1", "relative_enthalpy_kcal_per_mol": 41.3}
{"isomer": "CC(=O)N[C@H](N)c1ccc([N+](=O)[O-])c(O)c1CN", "relative_enthalpy_kcal_per_mol": 33.6}
{"isomer": "NNc1ccnn1C(=O)O[C@H]1CC[C@H](C(=O)O)C1", "relative_enthalpy_kcal_per_mol": 0.0}
{"isomer": "C=C(/C=N/O)O/N=C(/CNC)c1cc(NO)co1", "relative_enthalpy_kcal_per_mol": 140.8}

### C10H18O2S (±0.2 kcal/mol)

{"isomer": "C=CCC[C@H]1C[C@](O)(OCC)CS1", "relative_enthalpy_kcal_per_mol": 1.0}
{"isomer": "C=CCC[C@H]1C[C@@](O)(OCC)CS1", "relative_enthalpy_kcal_per_mol": 0.0}